Enthalpies of isomers, calculated (gas phase, 298.15 K):

C15H23FN6OS (±0.015 eV):

isomer: ΔH relative to the lowest isomer listed (eV)
NC(=O)c1c(F)c(N)nn1C[C@@H]1C[C@H](/N=N/[C@H]2CCCSCC2)C1: 0.000
NC(=O)c1c(F)c(N)nn1C[C@@H]1C[C@@H](/N=N/[C@H]2CCCSCC2)C1: 0.025

C12H19N3 (±0.011 eV):

CN(C)CN(C)/C=C/c1ccc(N)cc1: 0.000
CN(C)CN(C)/C=C\c1ccc(N)cc1: 0.185

C5H6F3N (±0.008 eV):

C=C(/C=C/N)C(F)(F)F: 0.000
C=C(/C=C\N)C(F)(F)F: 0.015

C10H15NO4Si (±0.03 eV):

COC(=O)C[Si](C)(C)c1cncc(O)c1O: 0.000
COC([SiH3])(Cc1ccc([N+](=O)[O-])cc1)OC: 5.261